Reaction enthalpies from bond strengths (computed, gas phase, 298.15 K, bond dissociation enthalpies in kJ/mol, ±2 kJ/mol)

CCCC(C=O)CC=O + F (hydrogen fluoride) -> CF (fluoromethane) + CCC(C=O)CC=O; broken C-C in CCCC(C=O)CC=O 372.8, F-H in F (hydrogen fluoride) 570.3; formed C-F in CF (fluoromethane) 461.5, C-H in CCC(C=O)CC=O 422.6; ΔH 943.1 - 884.1 = 59.0 kJ/mol

SCN=CCCl + N (ammonia) -> NN=CCCl + CS (methanethiol); broken N-C in SCN=CCCl 291.7, N-H in N (ammonia) 448.6; formed N-N in NN=CCCl 267.6, C-H in CS (methanethiol) 396.7; ΔH 740.3 - 664.3 = 76.0 kJ/mol